Calculated conformers (isolated molecules, atoms numbered as in the SMILES, hydrogens last, ±0.1 kcal/mol):

**C[C@@](CCO)(B(O)O)c1cnnn1C(=O)N[C@H]1CCCSC1**

conformer: shape | relative energy (kcal/mol)
1: C1-C2-C3-C4 -71°; C2-C3-C4-O5 180°; C3-C4-O5-H30 -65°; C1-C2-B6-O7 77°; C2-B6-O7-H31 6°; N16 on C17 equatorial | 0.00
2: C1-C2-C3-C4 -66°; C2-C3-C4-O5 -178°; C3-C4-O5-H30 -58°; C1-C2-B6-O7 79°; C2-B6-O7-H31 -176° | 3.58
3: C1-C2-C3-C4 -74°; C2-C3-C4-O5 64°; C3-C4-O5-H30 63°; C1-C2-B6-O7 79°; C2-B6-O7-H31 -176° | 3.71
4: C1-C2-C3-C4 174°; C2-C3-C4-O5 -72°; C3-C4-O5-H30 160°; C1-C2-B6-O7 141°; C2-B6-O7-H31 180° | 10.45

**C[C@@](CCO)(C(=O)C[Si](C)(C)C)[C@@]12CCCC[C@@H]1CCC2**

1: C1-C2-C3-C4 76°; C2-C3-C4-O5 102°; C3-C4-O5-H29 -49°; C1-C2-C6-O7 -157°; C2-C6-C8-Si9 -109°; hydrogen bond O5-H···O7 1.93 Å | 0.00
2: C1-C2-C3-C4 57°; C2-C3-C4-O5 174°; C3-C4-O5-H29 -62°; C1-C2-C6-O7 -163°; C2-C6-C8-Si9 160°; C2 on C13 equatorial; C21 on C13 axial; C19 on C18 equatorial | 0.74
3: C1-C2-C3-C4 58°; C2-C3-C4-O5 176°; C3-C4-O5-H29 60°; C1-C2-C6-O7 -150°; C2-C6-C8-Si9 -113° | 2.05
4: C1-C2-C3-C4 57°; C2-C3-C4-O5 -77°; C3-C4-O5-H29 -65°; C1-C2-C6-O7 -153°; C2-C6-C8-Si9 150° | 2.13

**C[C@@](CCO)(C(=O)C[Si](C)(C)C)[C@]12CCCC[C@@H]1CCC2**

1: C1-C2-C3-C4 45°; C2-C3-C4-O5 52°; C3-C4-O5-H29 54°; C1-C2-C6-O7 -158°; C2-C6-C8-Si9 176° | 0.00
2: C1-C2-C3-C4 180°; C2-C3-C4-O5 -99°; C3-C4-O5-H29 70°; C1-C2-C6-O7 -159°; C2-C6-C8-Si9 179°; C2 on C13 axial; C21 on C13 equatorial; C19 on C18 equatorial; hydrogen bond O5-H···O7 1.94 Å | 1.76
3: C1-C2-C3-C4 46°; C2-C3-C4-O5 49°; C3-C4-O5-H29 55°; C1-C2-C6-O7 -153°; C2-C6-C8-Si9 -164° | 1.89
4: C1-C2-C3-C4 -41°; C2-C3-C4-O5 -176°; C3-C4-O5-H29 -176°; C1-C2-C6-O7 16°; C2-C6-C8-Si9 129°; C2 on C13 axial; C21 on C13 equatorial; C19 on C18 equatorial | 2.40
5: C1-C2-C3-C4 45°; C2-C3-C4-O5 164°; C3-C4-O5-H29 62°; C1-C2-C6-O7 29°; C2-C6-C8-Si9 -176°; C2 on C13 axial; C21 on C13 equatorial; C19 on C18 equatorial | 2.63

**C[C@@](CCO)([C@@H](O[C@H]1CN1)C(N)=O)N1CCCCSC1**

1: C1-C2-C3-C4 79°; C2-C3-C4-O5 -70°; C3-C4-O5-H28 83°; C1-C2-C6-O7 -169°; C2-C6-O7-C8 -117°; hydrogen bond O5-H···O13 1.88 Å; hydrogen bond N12-H···N10 2.02 Å | 0.00
2: C1-C2-C3-C4 74°; C2-C3-C4-O5 81°; C3-C4-O5-H28 176°; C1-C2-C6-O7 -44°; C2-C6-O7-C8 -158° | 1.91
3: C1-C2-C3-C4 -72°; C2-C3-C4-O5 177°; C3-C4-O5-H28 178°; C1-C2-C6-O7 -164°; C2-C6-O7-C8 -159° | 3.98
4: C1-C2-C3-C4 -62°; C2-C3-C4-O5 -176°; C3-C4-O5-H28 -55°; C1-C2-C6-O7 -162°; C2-C6-O7-C8 176° | 4.20
5: C1-C2-C3-C4 178°; C2-C3-C4-O5 167°; C3-C4-O5-H28 68°; C1-C2-C6-O7 48°; C2-C6-O7-C8 -153°; hydrogen bond N12-H···N14 1.94 Å | 5.37

**C[C@@](CCO)([C@H](O[C@@H]1CN1)C(N)=O)N1CCCCSC1**

1: C1-C2-C3-C4 -171°; C2-C3-C4-O5 -121°; C3-C4-O5-H28 72°; C1-C2-C6-O7 -55°; C2-C6-O7-C8 156°; hydrogen bond O5-H···O13 1.89 Å | 0.00
2: C1-C2-C3-C4 69°; C2-C3-C4-O5 -173°; C3-C4-O5-H28 -170°; C1-C2-C6-O7 -43°; C2-C6-O7-C8 146°; hydrogen bond N10-H···O13 2.09 Å; hydrogen bond N12-H···N14 2.03 Å | 1.03
3: C1-C2-C3-C4 -67°; C2-C3-C4-O5 79°; C3-C4-O5-H28 179°; C1-C2-C6-O7 -175°; C2-C6-O7-C8 142° | 1.50
4: C1-C2-C3-C4 37°; C2-C3-C4-O5 65°; C3-C4-O5-H28 179°; C1-C2-C6-O7 -177°; C2-C6-O7-C8 161°; hydrogen bond N12-H···N14 2.03 Å | 1.93
5: C1-C2-C3-C4 -71°; C2-C3-C4-O5 171°; C3-C4-O5-H28 62°; C1-C2-C6-O7 52°; C2-C6-O7-C8 151° | 4.01

**C[C@@](CCO)([C@H](O[C@H]1CN1)C(N)=O)N1CCCCSC1**

1: C1-C2-C3-C4 -175°; C2-C3-C4-O5 -55°; C3-C4-O5-H28 -43°; C1-C2-C6-O7 51°; C2-C6-O7-C8 136°; hydrogen bond O5-H···O13 1.86 Å | 0.00
2: C1-C2-C3-C4 57°; C2-C3-C4-O5 81°; C3-C4-O5-H28 -84°; C1-C2-C6-O7 -57°; C2-C6-O7-C8 152°; hydrogen bond O5-H···O7 1.90 Å; hydrogen bond N12-H···O5 1.99 Å | 0.49
3: C1-C2-C3-C4 -81°; C2-C3-C4-O5 66°; C3-C4-O5-H28 66°; C1-C2-C6-O7 55°; C2-C6-O7-C8 152° | 1.84
4: C1-C2-C3-C4 51°; C2-C3-C4-O5 -86°; C3-C4-O5-H28 -177°; C1-C2-C6-O7 -171°; C2-C6-O7-C8 152° | 3.10